**Enthalpies of isomers (calculated, gas phase, 298.15 K, from a machine-learned potential, ±1.8 kJ/mol)**

C8H14O4

isomer: ΔH relative to the lowest isomer listed (kJ/mol)
CCCC(OC(C)=O)OC(C)=O: 0.0
COC(=O)CC(C)(C)OC(C)=O: 14.7
COC[C@@H](CC(C)=O)OC(C)=O: 105.9
COCC[C@@H](OC(C)=O)C(C)=O: 107.8

C13H27F2N5O2S

C=C[C@@H]1CCC[C@@](N(N)CS(N)(=O)=O)(C(F)(F)N(C)C)CCN1: 0.0
C=C[C@@H]1CCC[C@](N(N)CS(N)(=O)=O)(C(F)(F)N(C)C)CCN1: 9.3